# Bond dissociation enthalpies (calculated, isolated molecules, 298.15 K, machine-learned potential, ±0.5 kcal/mol)

## CSC1CCCCC1C(F)(F)F

{"bond": "C-F", "radicals_formed": "CSC1CCCCC1[C](F)F + fluorine atom ([F])", "bond_dissociation_enthalpy_kcal_per_mol": 126.0}
{"bond": "C-H", "radicals_formed": "CSC1CCC[CH]C1C(F)(F)F + hydrogen atom ([H])", "bond_dissociation_enthalpy_kcal_per_mol": 100.4}
{"bond": "C-H", "radicals_formed": "CSC1C[CH]CCC1C(F)(F)F + hydrogen atom ([H])", "bond_dissociation_enthalpy_kcal_per_mol": 99.4}
{"bond": "C-H", "radicals_formed": "CSC1CC[CH]CC1C(F)(F)F + hydrogen atom ([H])", "bond_dissociation_enthalpy_kcal_per_mol": 99.2}
{"bond": "C-H", "radicals_formed": "CSC1[CH]CCCC1C(F)(F)F + hydrogen atom ([H])", "bond_dissociation_enthalpy_kcal_per_mol": 97.9}
{"bond": "C-C", "radicals_formed": "CSC1[CH]CCCC1 + F[C](F)F", "bond_dissociation_enthalpy_kcal_per_mol": 97.4}
{"bond": "C-H", "radicals_formed": "CSC1CCCC[C]1C(F)(F)F + hydrogen atom ([H])", "bond_dissociation_enthalpy_kcal_per_mol": 95.8}
{"bond": "C-H", "radicals_formed": "[CH2]SC1CCCCC1C(F)(F)F + hydrogen atom ([H])", "bond_dissociation_enthalpy_kcal_per_mol": 93.5}
{"bond": "C-H", "radicals_formed": "CS[C]1CCCCC1C(F)(F)F + hydrogen atom ([H])", "bond_dissociation_enthalpy_kcal_per_mol": 91.5}
{"bond": "C-S", "radicals_formed": "methyl radical ([CH3]) + FC(F)(F)C1CCCCC1[S]", "bond_dissociation_enthalpy_kcal_per_mol": 73.4}
{"bond": "C-S", "radicals_formed": "C[S] + FC(F)(F)C1[CH]CCCC1", "bond_dissociation_enthalpy_kcal_per_mol": 70.0}

## CSC1CCCCC1C(N)=O

{"bond": "N-H", "radicals_formed": "CSC1CCCCC1C([NH])=O + hydrogen atom ([H])", "bond_dissociation_enthalpy_kcal_per_mol": 112.0}
{"bond": "C-H", "radicals_formed": "CSC1CCC[CH]C1C(N)=O + hydrogen atom ([H])", "bond_dissociation_enthalpy_kcal_per_mol": 99.9}
{"bond": "C-N", "radicals_formed": "CSC1CCCCC1[C]=O + amino radical ([NH2])", "bond_dissociation_enthalpy_kcal_per_mol": 99.3}
{"bond": "C-H", "radicals_formed": "CSC1CC[CH]CC1C(N)=O + hydrogen atom ([H])", "bond_dissociation_enthalpy_kcal_per_mol": 99.2}
{"bond": "C-H", "radicals_formed": "CSC1[CH]CCCC1C(N)=O + hydrogen atom ([H])", "bond_dissociation_enthalpy_kcal_per_mol": 98.9}
{"bond": "C-H", "radicals_formed": "CSC1C[CH]CCC1C(N)=O + hydrogen atom ([H])", "bond_dissociation_enthalpy_kcal_per_mol": 98.5}
{"bond": "C-H", "radicals_formed": "[CH2]SC1CCCCC1C(N)=O + hydrogen atom ([H])", "bond_dissociation_enthalpy_kcal_per_mol": 93.6}
{"bond": "C-H", "radicals_formed": "CSC1CCCC[C]1C(N)=O + hydrogen atom ([H])", "bond_dissociation_enthalpy_kcal_per_mol": 91.1}
{"bond": "C-H", "radicals_formed": "CS[C]1CCCCC1C(N)=O + hydrogen atom ([H])", "bond_dissociation_enthalpy_kcal_per_mol": 90.9}
{"bond": "C-C", "radicals_formed": "CSC1[CH]CCCC1 + N[C]=O", "bond_dissociation_enthalpy_kcal_per_mol": 86.3}
{"bond": "C-S", "radicals_formed": "methyl radical ([CH3]) + NC(=O)C1CCCCC1[S]", "bond_dissociation_enthalpy_kcal_per_mol": 73.3}
{"bond": "C-S", "radicals_formed": "C[S] + NC(=O)C1[CH]CCCC1", "bond_dissociation_enthalpy_kcal_per_mol": 73.1}

## CSC1CCCCC1CN

{"bond": "N-H", "radicals_formed": "CSC1CCCCC1C[NH] + hydrogen atom ([H])", "bond_dissociation_enthalpy_kcal_per_mol": 99.3}
{"bond": "C-H", "radicals_formed": "CSC1CCC[CH]C1CN + hydrogen atom ([H])", "bond_dissociation_enthalpy_kcal_per_mol": 99.2}
{"bond": "C-H", "radicals_formed": "CSC1C[CH]CCC1CN + hydrogen atom ([H])", "bond_dissociation_enthalpy_kcal_per_mol": 99.0}
{"bond": "C-H", "radicals_formed": "CSC1CC[CH]CC1CN + hydrogen atom ([H])", "bond_dissociation_enthalpy_kcal_per_mol": 99.0}
{"bond": "C-H", "radicals_formed": "CSC1[CH]CCCC1CN + hydrogen atom ([H])", "bond_dissociation_enthalpy_kcal_per_mol": 97.7}
{"bond": "C-H", "radicals_formed": "CSC1CCCC[C]1CN + hydrogen atom ([H])", "bond_dissociation_enthalpy_kcal_per_mol": 96.1}
{"bond": "C-H", "radicals_formed": "[CH2]SC1CCCCC1CN + hydrogen atom ([H])", "bond_dissociation_enthalpy_kcal_per_mol": 93.3}
{"bond": "C-H", "radicals_formed": "CS[C]1CCCCC1CN + hydrogen atom ([H])", "bond_dissociation_enthalpy_kcal_per_mol": 92.8}
{"bond": "C-H", "radicals_formed": "CSC1CCCCC1[CH]N + hydrogen atom ([H])", "bond_dissociation_enthalpy_kcal_per_mol": 92.7}
{"bond": "C-N", "radicals_formed": "[CH2]C1CCCCC1SC + amino radical ([NH2])", "bond_dissociation_enthalpy_kcal_per_mol": 86.1}
{"bond": "C-C", "radicals_formed": "CSC1[CH]CCCC1 + [CH2]N", "bond_dissociation_enthalpy_kcal_per_mol": 81.2}
{"bond": "C-S", "radicals_formed": "methyl radical ([CH3]) + NCC1CCCCC1[S]", "bond_dissociation_enthalpy_kcal_per_mol": 73.1}
{"bond": "C-S", "radicals_formed": "C[S] + NCC1[CH]CCCC1", "bond_dissociation_enthalpy_kcal_per_mol": 72.7}

## CSC1CCCCC1Cl

{"bond": "C-H", "radicals_formed": "CSC1CC[CH]CC1Cl + hydrogen atom ([H])", "bond_dissociation_enthalpy_kcal_per_mol": 99.6}
{"bond": "C-H", "radicals_formed": "CSC1C[CH]CCC1Cl + hydrogen atom ([H])", "bond_dissociation_enthalpy_kcal_per_mol": 99.1}
{"bond": "C-H", "radicals_formed": "CSC1[CH]CCCC1Cl + hydrogen atom ([H])", "bond_dissociation_enthalpy_kcal_per_mol": 98.5}
{"bond": "C-H", "radicals_formed": "CSC1CCC[CH]C1Cl + hydrogen atom ([H])", "bond_dissociation_enthalpy_kcal_per_mol": 98.1}
{"bond": "C-H", "radicals_formed": "CSC1CCCC[C]1Cl + hydrogen atom ([H])", "bond_dissociation_enthalpy_kcal_per_mol": 95.3}
{"bond": "C-H", "radicals_formed": "[CH2]SC1CCCCC1Cl + hydrogen atom ([H])", "bond_dissociation_enthalpy_kcal_per_mol": 94.8}
{"bond": "C-H", "radicals_formed": "CS[C]1CCCCC1Cl + hydrogen atom ([H])", "bond_dissociation_enthalpy_kcal_per_mol": 89.5}
{"bond": "C-Cl", "radicals_formed": "CSC1[CH]CCCC1 + chlorine atom ([Cl])", "bond_dissociation_enthalpy_kcal_per_mol": 85.0}
{"bond": "C-S", "radicals_formed": "methyl radical ([CH3]) + [S]C1CCCCC1Cl", "bond_dissociation_enthalpy_kcal_per_mol": 73.4}
{"bond": "C-S", "radicals_formed": "C[S] + ClC1[CH]CCCC1", "bond_dissociation_enthalpy_kcal_per_mol": 70.8}